## Bond lengths and angles (computed, gas phase, atoms numbered as in the SMILES, hydrogens last)

### CC(C)/C=N/C(=O)Cc1ccc(C#N)cc1

bond: length (Å)
C1-C2: 1.518
C2-C3: 1.531
C2-C4: 1.495
C4=N5: 1.271
N5-C6: 1.407
C6=O7: 1.207
C6-C8: 1.519
C8-C9: 1.505
C9:C10: 1.395
C10:C11: 1.387
C11:C12: 1.396
C12-C13: 1.434
C13#N14: 1.158
C12:C15: 1.396
C15:C16: 1.387
C16:C9: 1.394
C1-H17: 1.089
C1-H18: 1.090
C1-H19: 1.088
C2-H20: 1.095
C3-H21: 1.091
C3-H22: 1.089
C3-H23: 1.090
C4-H24: 1.095
C8-H25: 1.087
C8-H26: 1.090
C10-H27: 1.082
C11-H28: 1.080
C15-H29: 1.080
C16-H30: 1.081

angle: value (degrees)
C1-C2-C3: 111.8
C1-C2-C4: 112.7
C3-C2-C4: 108.3
C2-C4-N5: 122.9
C4-N5-C6: 117.5
N5-C6-O7: 123.6
N5-C6-C8: 112.8
O7-C6-C8: 123.5
C6-C8-C9: 110.6
C8-C9-C10: 119.9
C8-C9-C16: 121.0
C10-C9-C16: 119.0
C9-C10-C11: 120.8
C10-C11-C12: 119.6

### CC(C)/C=N\C(=O)Cc1ccc([N+](=O)[O-])cc1

bond: length (Å)
C1-C2: 1.529
C2-C3: 1.526
C2-C4: 1.500
C4=N5: 1.271
N5-C6: 1.400
C6=O7: 1.209
C6-C8: 1.521
C8-C9: 1.505
C9:C10: 1.395
C10:C11: 1.388
C11:C12: 1.386
C12-N13: 1.468
N13=O14: 1.222
N13-O15: 1.222
C12:C16: 1.386
C16:C17: 1.388
C17:C9: 1.396
C1-H18: 1.088
C1-H19: 1.091
C1-H20: 1.089
C2-H21: 1.091
C3-H22: 1.090
C3-H23: 1.091
C3-H24: 1.089
C4-H25: 1.091
C8-H26: 1.087
C8-H27: 1.090
C10-H28: 1.081
C11-H29: 1.079
C16-H30: 1.078
C17-H31: 1.082

angle: value (degrees)
C1-C2-C3: 111.4
C1-C2-C4: 108.7
C3-C2-C4: 109.7
C2-C4-N5: 127.9
C4-N5-C6: 121.0
N5-C6-O7: 123.2
N5-C6-C8: 113.6
O7-C6-C8: 123.1
C6-C8-C9: 111.0
C8-C9-C10: 120.9
C8-C9-C17: 119.9
C10-C9-C17: 119.1
C9-C10-C11: 120.8
C10-C11-C12: 118.5

### CC(C)CC(=O)/N=C/C#N

bond: length (Å)
C1-C2: 1.524
C2-C3: 1.523
C2-C4: 1.522
C4-C5: 1.502
C5=O6: 1.205
C5-N7: 1.433
N7=C8: 1.271
C8-C9: 1.442
C9#N10: 1.157
C1-H11: 1.092
C1-H12: 1.089
C1-H13: 1.089
C2-H14: 1.092
C3-H15: 1.090
C3-H16: 1.089
C3-H17: 1.092
C4-H18: 1.094
C4-H19: 1.094
C8-H20: 1.089

angle: value (degrees)
C1-C2-C3: 110.8
C1-C2-C4: 111.1
C3-C2-C4: 109.9
C2-C4-C5: 114.1
C4-C5-O6: 125.8
C4-C5-N7: 112.7
O6-C5-N7: 121.4
C5-N7-C8: 114.8
N7-C8-C9: 120.0
C8-C9-N10: 177.3

### CC(C)CC(=O)/N=C\C#N

bond: length (Å)
C1-C2: 1.523
C2-C3: 1.524
C2-C4: 1.523
C4-C5: 1.505
C5=O6: 1.203
C5-N7: 1.424
N7=C8: 1.269
C8-C9: 1.450
C9#N10: 1.158
C1-H11: 1.089
C1-H12: 1.092
C1-H13: 1.090
C2-H14: 1.092
C3-H15: 1.089
C3-H16: 1.092
C3-H17: 1.089
C4-H18: 1.094
C4-H19: 1.094
C8-H20: 1.083

angle: value (degrees)
C1-C2-C3: 110.8
C1-C2-C4: 109.7
C3-C2-C4: 110.9
C2-C4-C5: 113.5
C4-C5-O6: 125.9
C4-C5-N7: 113.5
O6-C5-N7: 120.5
C5-N7-C8: 119.5
N7-C8-C9: 123.9
C8-C9-N10: 178.3

### CC(C)CC(=O)/N=C\CO

bond: length (Å)
C1-C2: 1.523
C2-C3: 1.523
C2-C4: 1.535
C4-C5: 1.503
C5=O6: 1.216
C5-N7: 1.401
N7=C8: 1.265
C8-C9: 1.505
C9-O10: 1.400
C1-H11: 1.090
C1-H12: 1.091
C1-H13: 1.090
C2-H14: 1.092
C3-H15: 1.091
C3-H16: 1.090
C3-H17: 1.090
C4-H18: 1.092
C4-H19: 1.090
C8-H20: 1.090
C9-H21: 1.097
C9-H22: 1.091
O10-H23: 0.962

angle: value (degrees)
C1-C2-C3: 110.9
C1-C2-C4: 111.2
C3-C2-C4: 109.5
C2-C4-C5: 112.6
C4-C5-O6: 124.0
C4-C5-N7: 114.2
O6-C5-N7: 121.4
C5-N7-C8: 124.2
N7-C8-C9: 128.0
C8-C9-O10: 115.2

### CC(C)CC(=O)/N=C/Cc1ccccc1

bond: length (Å)
C1-C2: 1.524
C2-C3: 1.523
C2-C4: 1.522
C4-C5: 1.507
C5=O6: 1.209
C5-N7: 1.419
N7=C8: 1.272
C8-C9: 1.495
C9-C10: 1.510
C10:C11: 1.392
C11:C12: 1.392
C12:C13: 1.389
C13:C14: 1.392
C14:C15: 1.389
C15:C10: 1.396
C1-H16: 1.092
C1-H17: 1.090
C1-H18: 1.089
C2-H19: 1.092
C3-H20: 1.090
C3-H21: 1.090
C3-H22: 1.092
C4-H23: 1.094
C4-H24: 1.094
C8-H25: 1.094
C9-H26: 1.089
C9-H27: 1.092
C11-H28: 1.082
C12-H29: 1.081
C13-H30: 1.081
C14-H31: 1.081
C15-H32: 1.083

angle: value (degrees)
C1-C2-C3: 110.7
C1-C2-C4: 110.9
C3-C2-C4: 109.9
C2-C4-C5: 114.2
C4-C5-O6: 124.4
C4-C5-N7: 113.0
O6-C5-N7: 122.4
C5-N7-C8: 116.0
N7-C8-C9: 122.0
C8-C9-C10: 110.0
C9-C10-C11: 121.2
C9-C10-C15: 119.7
C11-C10-C15: 119.0
C10-C11-C12: 120.6